Conformers, calculated (gas phase, atoms numbered as in the SMILES, hydrogens last, from a machine-learned potential, ±0.1 kcal/mol)

CC(=O)/C=C/C=C\C=O:

| conformer | shape | ΔE (kcal/mol) |
| --- | --- | --- |
| 1 | C1-C2-C4-C5 0°; C4-C5-C6-C7 -180°; C6-C7-C8-O9 1° | 0.00 |
| 2 | C1-C2-C4-C5 -179°; C4-C5-C6-C7 -179°; C6-C7-C8-O9 179° | 0.28 |
| 3 | C1-C2-C4-C5 180°; C4-C5-C6-C7 180°; C6-C7-C8-O9 1° | 1.87 |
| 4 | C1-C2-C4-C5 179°; C4-C5-C6-C7 -43°; C6-C7-C8-O9 170° | 3.22 |
| 5 | C1-C2-C4-C5 0°; C4-C5-C6-C7 43°; C6-C7-C8-O9 -173° | 3.46 |

CC(=O)/C=C/C=C/CC(C)=O:

| conformer | shape | ΔE (kcal/mol) |
| --- | --- | --- |
| 1 | C1-C2-C4-C5 -1°; C4-C5-C6-C7 179°; C6-C7-C8-C9 128°; C7-C8-C9-C10 -168° | 0.00 |
| 2 | C1-C2-C4-C5 0°; C4-C5-C6-C7 179°; C6-C7-C8-C9 -115°; C7-C8-C9-C10 89° | 0.22 |
| 3 | C1-C2-C4-C5 180°; C4-C5-C6-C7 -180°; C6-C7-C8-C9 130°; C7-C8-C9-C10 -168° | 0.60 |
| 4 | C1-C2-C4-C5 -179°; C4-C5-C6-C7 -180°; C6-C7-C8-C9 -113°; C7-C8-C9-C10 84° | 0.66 |
| 5 | C1-C2-C4-C5 1°; C4-C5-C6-C7 -180°; C6-C7-C8-C9 110°; C7-C8-C9-C10 75° | 1.08 |

CC(=O)/C=C/C=C\CC(C)=O:

| conformer | shape | ΔE (kcal/mol) |
| --- | --- | --- |
| 1 | C1-C2-C4-C5 -1°; C4-C5-C6-C7 178°; C6-C7-C8-C9 -73°; C7-C8-C9-C10 -73° | 0.00 |
| 2 | C1-C2-C4-C5 -178°; C4-C5-C6-C7 179°; C6-C7-C8-C9 -104°; C7-C8-C9-C10 85° | 0.40 |
| 3 | C1-C2-C4-C5 180°; C4-C5-C6-C7 -179°; C6-C7-C8-C9 136°; C7-C8-C9-C10 -169° | 0.56 |
| 4 | C1-C2-C4-C5 2°; C4-C5-C6-C7 -178°; C6-C7-C8-C9 -143°; C7-C8-C9-C10 172° | 0.82 |

CC(=O)/C=C/C=C/CCO:

| conformer | shape | ΔE (kcal/mol) |
| --- | --- | --- |
| 1 | C1-C2-C4-C5 -1°; C4-C5-C6-C7 180°; C6-C7-C8-C9 121°; C7-C8-C9-O10 63°; C8-C9-O10-H22 -177° | 0.00 |
| 2 | C1-C2-C4-C5 0°; C4-C5-C6-C7 179°; C6-C7-C8-C9 116°; C7-C8-C9-O10 177°; C8-C9-O10-H22 178° | 0.46 |
| 3 | C1-C2-C4-C5 0°; C4-C5-C6-C7 180°; C6-C7-C8-C9 -116°; C7-C8-C9-O10 -175°; C8-C9-O10-H22 -66° | 0.59 |
| 4 | C1-C2-C4-C5 0°; C4-C5-C6-C7 180°; C6-C7-C8-C9 112°; C7-C8-C9-O10 62°; C8-C9-O10-H22 -77° | 0.66 |
| 5 | C1-C2-C4-C5 0°; C4-C5-C6-C7 180°; C6-C7-C8-C9 0°; C7-C8-C9-O10 180°; C8-C9-O10-H22 179° | 0.93 |